## Conformers of CS[C@H]1C[C@H](O)C(=O)O1 (computed, isolated molecules, atoms numbered as in the SMILES, hydrogens last, ±0.1 kcal/mol)

conformer: shape | ΔE (kcal/mol)
- 1: C1-S2-C3-C4 -177°; C4-C5-O6-H17 -150° | 0.00
- 2: C1-S2-C3-C4 175°; C4-C5-O6-H17 -170° | 1.76
- 3: C1-S2-C3-C4 -59°; C4-C5-O6-H17 -169° | 2.85
- 4: C1-S2-C3-C4 76°; C4-C5-O6-H17 -150° | 3.09

17
CS[C@H]1C[C@H](O)C(=O)O1 conformer 1, 0.00 kcal/mol
C -0.853 -0.488 -2.777
S -1.518 -0.156 -1.136
C -0.093 0.688 -0.435
C -0.347 1.032 1.032
C 0.147 -0.220 1.731
O 0.638 0.023 3.020
C 1.249 -0.694 0.799
O 2.166 -1.403 1.092
O 1.076 -0.161 -0.431
H 0.029 -1.118 -2.707
H -1.629 -1.009 -3.332
H -0.614 0.443 -3.285
H 0.165 1.543 -1.054
H -1.388 1.272 1.231
H 0.281 1.870 1.332
H -0.631 -0.991 1.736
H 1.324 -0.633 3.185

17
CS[C@H]1C[C@H](O)C(=O)O1 conformer 2, 1.76 kcal/mol
C -2.886 -0.995 0.377
S -1.245 -1.737 0.337
C -0.257 -0.255 0.329
C 1.230 -0.582 0.431
C 1.874 0.549 -0.336
O 2.096 1.633 0.551
C 0.785 0.955 -1.326
O 0.913 1.647 -2.294
O -0.408 0.469 -0.915
H -3.598 -1.814 0.444
H -2.995 -0.357 1.252
H -3.070 -0.429 -0.531
H -0.588 0.413 1.124
H 1.574 -0.632 1.459
H 1.431 -1.531 -0.067
H 2.785 0.269 -0.863
H 2.359 2.395 0.028

17
CS[C@H]1C[C@H](O)C(=O)O1 conformer 3, 2.85 kcal/mol
C -0.169 -2.352 1.237
S -1.296 -1.041 1.742
C -0.881 0.231 0.558
C 0.565 0.720 0.536
C 0.725 1.212 -0.882
O 0.261 2.550 -0.954
C -0.249 0.321 -1.651
O -0.287 0.146 -2.834
O -1.140 -0.223 -0.792
H -0.266 -2.536 0.170
H -0.486 -3.240 1.777
H 0.863 -2.133 1.498
H -1.569 1.048 0.771
H 0.744 1.497 1.273
H 1.246 -0.111 0.716
H 1.733 1.114 -1.283
H 0.206 2.797 -1.881

17
CS[C@H]1C[C@H](O)C(=O)O1 conformer 4, 3.09 kcal/mol
C -1.977 1.076 -1.767
S -0.234 0.631 -1.854
C 0.175 0.892 -0.104
C -0.315 -0.214 0.831
C 0.813 -1.220 0.732
O 0.969 -1.993 1.890
C 2.014 -0.321 0.495
O 3.156 -0.585 0.729
O 1.606 0.871 -0.002
H -2.094 2.102 -1.421
H -2.536 0.399 -1.126
H -2.366 1.000 -2.779
H -0.156 1.885 0.188
H -0.365 0.155 1.855
H -1.285 -0.607 0.542
H 0.692 -1.847 -0.157
H 1.903 -2.223 1.949